Proton affinities, computed (gas phase, 298.15 K, from a machine-learned potential, ±0.5 kcal/mol)

**2-dimethylphosphorylfuran, CP(C)(=O)c1ccco1**

ion formed	atom	proton affinity (kcal/mol)
CP(C)(=[OH+])c1ccco1	O	220.1

**CP(C)c1ccc(F)o1**

ion formed	atom	proton affinity (kcal/mol)
C[PH+](C)c1ccc(F)o1	P	221.8

**2-methylsulfonylfuran, CS(=O)(=O)c1ccco1**

ion formed	atom	proton affinity (kcal/mol)
CS(=O)(=[OH+])c1ccco1	O	194.4

**2-methylsulfinylfuran, CS(=O)c1ccco1**

ion formed	atom	proton affinity (kcal/mol)
CS(=[OH+])c1ccco1	O	214.9

**CSc1ccc(Br)o1**

ion formed	atom	proton affinity (kcal/mol)
C[SH+]c1ccc(Br)o1	S	195.4

**CSc1ccc(C#N)o1**

ion formed	atom	proton affinity (kcal/mol)
CSc1ccc(C#[NH+])o1	N	197.3
C[SH+]c1ccc(C#N)o1	S	186.4

**CSc1ccc(C)o1**

ion formed	atom	proton affinity (kcal/mol)
C[SH+]c1ccc(C)o1	S	197.6

**CSc1ccc(F)o1**

ion formed	atom	proton affinity (kcal/mol)
C[SH+]c1ccc(F)o1	S	192.9